Isomers of C10H18O2 (calculated, isolated molecules, 298.15 K, machine-learned potential, ±0.2 kcal/mol)

isomer: relative enthalpy (kcal/mol)
C=CO[C@H](/C=C/C(C)C)CCO: 0.0
C=CO[C@H](/C=C\C(C)C)CCO: 1.2